## Calculated electron affinities of radicals (isolated molecules, 298.15 K, machine-learned potential, ±2 kJ/mol)

radical: anion | electron affinity (kJ/mol)
C[N]C(=O)OCCc1ccccc1: C[N-]C(=O)OCCc1ccccc1 | 265.6
O=C(O)[CH]C=CC(=O)CC(F)(F)F: O=C(O)[CH-]C=CC(=O)CC(F)(F)F | 278.7
O=C([CH]C(F)(F)F)C=CCC(=O)O: O=C(C=CCC(=O)O)[CH-]C(F)(F)F | 363.4
[O]C(=O)CC=CC(=O)CC(F)(F)F: O=C([O-])CC=CC(=O)CC(F)(F)F | 395.9